Bonds broken and formed (calculated, gas phase, 298.15 K, bond dissociation enthalpies in kJ/mol, ±3 kJ/mol):

NCC(CCCO)Cc1ccccc1 + BrBr -> OCCCC(Br)Cc1ccccc1 + NCBr; broken C-C in NCC(CCCO)Cc1ccccc1 335.3, Br-Br in BrBr 192.5; formed C-Br in OCCCC(Br)Cc1ccccc1 292.3, C-Br in NCBr 285.1; ΔH 527.8 - 577.4 = -49.6 kJ/mol

C=CC=C(C(=O)C(F)(F)F)C1CCC1 + C -> CC(F)(F)F + C=CC=C(C=O)C1CCC1; broken C-C in C=CC=C(C(=O)C(F)(F)F)C1CCC1 342.1, C-H in C 438.0; formed C-C in CC(F)(F)F 430.4, C-H in C=CC=C(C=O)C1CCC1 376.3; ΔH 780.1 - 806.7 = -26.6 kJ/mol

CC(C)c1cccnc1-c1ccccc1 + C -> Cc1ncccc1C(C)C + c1ccccc1; broken C-C in CC(C)c1cccnc1-c1ccccc1 461.0, C-H in C 438.0; formed C-C in Cc1ncccc1C(C)C 407.7, C-H in c1ccccc1 471.0; ΔH 899.0 - 878.7 = 20.3 kJ/mol